Isomers, calculated (gas phase, 298.15 K):

C9H20NOPS2 (±3 kJ/mol)

| isomer | relative enthalpy (kJ/mol) |
| --- | --- |
| CS[C@@H]1C[C@@H](OCCP(C)C)NCS1 | 20.7 |
| CS[C@@H]1C[C@@H](N)[C@H](O[C@H](C)P(C)C)S1 | 0.0 |

C7H11NO2 (±0.8 kJ/mol)

| isomer | relative enthalpy (kJ/mol) |
| --- | --- |
| O=C(O)[C@@H]1N[C@H]1C1CCC1 | 0.0 |
| O=C(O)[C@@H]1N[C@@H]1C1CCC1 | 8.6 |

C14H24S (±1 kJ/mol)

| isomer | relative enthalpy (kJ/mol) |
| --- | --- |
| C1CCC(C[C@@H]2CC[C@H]3SCC[C@H]23)CC1 | 40.8 |
| C1CCC(C[C@@H]2CC[C@@H]3SCC[C@H]23)CC1 | 0.6 |
| C1CCC(C[C@@H]2CC[C@H]3SCC[C@@H]23)CC1 | 0.0 |
| C1CCC(C[C@@H]2CC[C@@H]3SCC[C@@H]23)CC1 | 34.4 |

C8H12OS4 (±1 kJ/mol)

| isomer | relative enthalpy (kJ/mol) |
| --- | --- |
| C1C[C@@H]2CS[C@H]3SCS[C@]23OCS1 | 67.8 |
| C1C[C@@H]2CS[C@@H]3SCS[C@@]23OCS1 | 45.2 |
| C1C[C@@H]2CS[C@H]3SCS[C@@]23OCS1 | 7.6 |
| C1C[C@@H]2CS[C@@H]3SCS[C@]23OCS1 | 0.0 |

C5H9NOS (±0.8 kJ/mol)

| isomer | relative enthalpy (kJ/mol) |
| --- | --- |
| C1N[C@@H]2CCS[C@@H]2O1 | 0.0 |
| C1N[C@@H]2CCS[C@H]2O1 | 54.5 |

C12H16 (±2 kJ/mol)

| isomer | relative enthalpy (kJ/mol) |
| --- | --- |
| CC(C)/C=C/Cc1ccccc1 | 71.2 |
| CC(C)c1ccc(C2CC2)cc1 | 95.3 |
| C/C=C/c1cccc(C(C)C)c1 | 53.4 |
| Cc1ccc(C2CCCC2)cc1 | 15.8 |
| C#C[C@@H](C=C)C[C@H](C=C)C1CC1 | 405.1 |
| C=C(C)Cc1cccc(CC)c1 | 60.1 |
| c1ccc(C2CCCCC2)cc1 | 0.0 |
| CC/C=C(\C)Cc1ccccc1 | 67.8 |